Calculated enthalpies of homolysis of COC(=O)CC(C)(C)CN (isolated molecules, 298.15 K, ±2 kJ/mol)

bond: radicals formed, enthalpy of homolysis (kJ/mol)
C-C: COC(=O)C[C](C)C + [CH2]N, 338
C-C: [CH2]C(=O)OC + C[C](C)CN, 356
C-O: [CH3] (methyl radical) + CC(C)(CN)CC([O])=O, 366
C-C: COC(=O)C[C](C)CN + [CH3] (methyl radical), 369
C-N: [CH2]C(C)(C)CC(=O)OC + [NH2] (amino radical), 369
C-H: COC(=O)CC(C)(C)[CH]N + [H] (hydrogen atom), 389
C-C: CO[C]=O + [CH2]C(C)(C)CN, 399
C-H: COC(=O)[CH]C(C)(C)CN + [H] (hydrogen atom), 402
C-H: [CH2]OC(=O)CC(C)(C)CN + [H] (hydrogen atom), 416
N-H: COC(=O)CC(C)(C)C[NH] + [H] (hydrogen atom), 422
C-O: C[O] (methoxy radical) + CC(C)(CN)C[C]=O, 423
C-H: [CH2]C(C)(CN)CC(=O)OC + [H] (hydrogen atom), 429